# Geometry, computed (isolated molecules, Å, at the energy minimum)

## O=C1[C@@H](Oc2ccccc2)CC[C@H]1C1CCC1, C15H18O2

Rotational constants (GHz): 0.747, 0.339, 0.292

35
O=C1[C@@H](Oc2ccccc2)CC[C@H]1C1CCC1
O -0.981 -1.289 -1.990
C -0.785 -0.154 -1.632
C -1.718 0.689 -0.747
O -1.235 0.661 0.592
C -1.483 -0.441 1.367
C -2.113 -1.596 0.919
C -2.320 -2.643 1.818
C -1.903 -2.548 3.137
C -1.265 -1.386 3.568
C -1.054 -0.336 2.690
C -1.438 2.088 -1.256
C 0.085 2.100 -1.464
C 0.415 0.705 -2.016
C 1.707 0.061 -1.533
C 1.958 -0.144 -0.020
C 3.451 0.148 -0.287
C 3.031 0.853 -1.597
H -2.758 0.367 -0.798
H -2.408 -1.708 -0.112
H -2.807 -3.542 1.468
H -2.067 -3.367 3.822
H -0.931 -1.298 4.592
H -0.565 0.574 3.006
H -1.789 2.847 -0.561
H -1.955 2.223 -2.209
H 0.577 2.256 -0.505
H 0.403 2.895 -2.134
H 0.430 0.729 -3.110
H 1.825 -0.897 -2.043
H 1.683 -1.106 0.409
H 1.499 0.647 0.572
H 3.993 0.733 0.452
H 4.003 -0.767 -0.492
H 2.856 1.916 -1.427
H 3.658 0.729 -2.478

## O=C1[C@@H](Oc2ccccc2)CC[C@@H]1c1ccco1, C15H14O3

Rotational constants (GHz): 1.289, 0.203, 0.191

32
O=C1[C@@H](Oc2ccccc2)CC[C@@H]1c1ccco1
O 0.518 0.718 1.516
C 0.566 0.122 0.472
C -0.352 -1.032 0.039
O -1.394 -0.504 -0.777
C -2.505 0.019 -0.168
C -3.571 0.292 -1.024
C -4.750 0.810 -0.514
C -4.878 1.058 0.852
C -3.808 0.791 1.693
C -2.611 0.276 1.195
C 0.549 -1.829 -0.879
C 1.308 -0.755 -1.673
C 1.595 0.363 -0.650
C 2.973 0.345 -0.100
C 3.936 1.288 0.042
C 5.048 0.638 0.672
C 4.672 -0.647 0.865
O 3.406 -0.849 0.401
H -0.758 -1.582 0.887
H -3.456 0.083 -2.078
H -5.575 1.014 -1.182
H -5.798 1.458 1.250
H -3.889 0.991 2.752
H -1.777 0.115 1.860
H -0.021 -2.509 -1.507
H 1.248 -2.406 -0.271
H 2.222 -1.139 -2.119
H 0.672 -0.371 -2.468
H 1.419 1.357 -1.059
H 3.860 2.317 -0.259
H 5.995 1.071 0.941
H 5.157 -1.504 1.293

## O=C1[C@@H](Oc2ccccc2)CC[C@H]1c1cccs1, C15H14O2S

Rotational constants (GHz): 0.574, 0.316, 0.255

32
O=C1[C@@H](Oc2ccccc2)CC[C@H]1c1cccs1
O -1.093 -1.989 -0.912
C -0.003 -1.662 -0.523
C 1.086 -0.953 -1.340
O 1.142 0.416 -0.957
C 0.198 1.279 -1.452
C 0.409 2.621 -1.139
C -0.482 3.580 -1.592
C -1.587 3.210 -2.357
C -1.788 1.872 -2.657
C -0.901 0.892 -2.209
C 2.341 -1.590 -0.778
C 2.077 -1.633 0.735
C 0.582 -1.979 0.865
C -0.166 -1.298 1.964
C -0.969 -1.876 2.908
C -1.570 -0.930 3.783
C -1.215 0.352 3.481
S -0.156 0.418 2.136
H 0.945 -1.060 -2.416
H 1.272 2.887 -0.546
H -0.314 4.620 -1.349
H -2.282 3.959 -2.707
H -2.646 1.570 -3.240
H -1.097 -0.146 -2.423
H 2.436 -2.600 -1.183
H 3.231 -1.024 -1.043
H 2.706 -2.355 1.251
H 2.268 -0.652 1.166
H 0.443 -3.055 0.999
H -1.123 -2.943 2.966
H -2.229 -1.190 4.596
H -1.515 1.260 3.973